Computed conformers (isolated molecules, atoms numbered as in the SMILES, hydrogens last, from a machine-learned potential, ±0.4 kJ/mol):

OCC[C@H](CN[C@H]1CCSc2ccccc21)Sc1nn[nH]n1

conformer	shape	energy above the lowest (kJ/mol)
1	H23-O1-C2-C3 69°; O1-C2-C3-C4 59°; C2-C3-C4-C5 -168°; C3-C4-C5-N6 178°; C4-C5-N6-C7 179°	0.00
2	H23-O1-C2-C3 66°; O1-C2-C3-C4 70°; C2-C3-C4-C5 -60°; C3-C4-C5-N6 -61°; C4-C5-N6-C7 180°	11.49
3	H23-O1-C2-C3 -67°; O1-C2-C3-C4 -54°; C2-C3-C4-C5 -57°; C3-C4-C5-N6 -54°; C4-C5-N6-C7 -145°	17.90
4	H23-O1-C2-C3 67°; O1-C2-C3-C4 176°; C2-C3-C4-C5 -172°; C3-C4-C5-N6 173°; C4-C5-N6-C7 -60°	19.70
5	H23-O1-C2-C3 -64°; O1-C2-C3-C4 -178°; C2-C3-C4-C5 -164°; C3-C4-C5-N6 -179°; C4-C5-N6-C7 -172°	22.08

OCC[C@H](CO)[C@H](CO)Oc1nc(Br)ns1

conformer	shape	energy above the lowest (kJ/mol)
1	H17-O1-C2-C3 180°; O1-C2-C3-C4 78°; C2-C3-C4-C5 -55°; C3-C4-C5-O6 -48°; C4-C5-O6-H25 77°; hydrogen bond O6-H···O1 1.95 Å; hydrogen bond O9-H···O6 1.83 Å	0.00
2	H17-O1-C2-C3 -71°; O1-C2-C3-C4 -69°; C2-C3-C4-C5 69°; C3-C4-C5-O6 -80°; C4-C5-O6-H25 68°; hydrogen bond O6-H···O1 1.85 Å; hydrogen bond O9-H···N12 2.18 Å	8.86
3	H17-O1-C2-C3 -180°; O1-C2-C3-C4 78°; C2-C3-C4-C5 -56°; C3-C4-C5-O6 -49°; C4-C5-O6-H25 77°; hydrogen bond O6-H···O1 2.00 Å; hydrogen bond O9-H···N12 2.02 Å	14.35
4	H17-O1-C2-C3 -176°; O1-C2-C3-C4 -54°; C2-C3-C4-C5 -54°; C3-C4-C5-O6 -51°; C4-C5-O6-H25 -54°	20.38
5	H17-O1-C2-C3 -171°; O1-C2-C3-C4 -168°; C2-C3-C4-C5 -52°; C3-C4-C5-O6 -57°; C4-C5-O6-H25 -82°; hydrogen bond O6-H···N12 2.08 Å	22.28

OCC[C@H](CO)[C@@H](CO)Oc1nc(Br)ns1

conformer	shape	energy above the lowest (kJ/mol)
1	H17-O1-C2-C3 67°; O1-C2-C3-C4 74°; C2-C3-C4-C5 -61°; C3-C4-C5-O6 78°; C4-C5-O6-H25 -77°; hydrogen bond O6-H···O1 1.87 Å; hydrogen bond O9-H···N12 2.01 Å	0.00
2	H17-O1-C2-C3 175°; O1-C2-C3-C4 170°; C2-C3-C4-C5 -172°; C3-C4-C5-O6 -51°; C4-C5-O6-H25 175°; hydrogen bond O9-H···O6 1.83 Å	7.41
3	H17-O1-C2-C3 -63°; O1-C2-C3-C4 -168°; C2-C3-C4-C5 -57°; C3-C4-C5-O6 178°; C4-C5-O6-H25 86°; hydrogen bond O6-H···N12 2.05 Å	8.05
4	H17-O1-C2-C3 62°; O1-C2-C3-C4 -180°; C2-C3-C4-C5 68°; C3-C4-C5-O6 53°; C4-C5-O6-H25 75°; hydrogen bond O9-H···N12 1.96 Å	10.91
5	H17-O1-C2-C3 -175°; O1-C2-C3-C4 -172°; C2-C3-C4-C5 68°; C3-C4-C5-O6 175°; C4-C5-O6-H25 179°; hydrogen bond O9-H···N12 1.97 Å	10.97

OCC[C@H](CS)c1scnc1C(F)F

conformer	shape	energy above the lowest (kJ/mol)
1	H15-O1-C2-C3 85°; O1-C2-C3-C4 -67°; C2-C3-C4-C5 -163°; C3-C4-C5-S6 67°; C4-C5-S6-H23 71°	0.00
2	H15-O1-C2-C3 -177°; O1-C2-C3-C4 -63°; C2-C3-C4-C5 68°; C3-C4-C5-S6 56°; C4-C5-S6-H23 -80°	2.66
3	H15-O1-C2-C3 70°; O1-C2-C3-C4 63°; C2-C3-C4-C5 -165°; C3-C4-C5-S6 -60°; C4-C5-S6-H23 75°	4.60
4	H15-O1-C2-C3 180°; O1-C2-C3-C4 58°; C2-C3-C4-C5 34°; C3-C4-C5-S6 62°; C4-C5-S6-H23 68°	8.95
5	H15-O1-C2-C3 67°; O1-C2-C3-C4 53°; C2-C3-C4-C5 178°; C3-C4-C5-S6 171°; C4-C5-S6-H23 59°	9.50

OCC[C@](Cc1nc[nH]n1)(Nc1nnns1)c1cccc(Cl)c1F

conformer	shape	energy above the lowest (kJ/mol)
1	H25-O1-C2-C3 -69°; O1-C2-C3-C4 -70°; C2-C3-C4-C5 70°; C3-C4-C5-C6 176°; C4-C5-C6-N7 64°; hydrogen bond N11-H···N7 2.01 Å	0.00
2	H25-O1-C2-C3 84°; O1-C2-C3-C4 -56°; C2-C3-C4-C5 86°; C3-C4-C5-C6 -174°; C4-C5-C6-N7 71°; hydrogen bond N11-H···N7 2.02 Å	1.04
3	H25-O1-C2-C3 -177°; O1-C2-C3-C4 -65°; C2-C3-C4-C5 77°; C3-C4-C5-C6 176°; C4-C5-C6-N7 -106°; hydrogen bond N11-H···N10 2.09 Å	4.32
4	H25-O1-C2-C3 64°; O1-C2-C3-C4 -180°; C2-C3-C4-C5 71°; C3-C4-C5-C6 176°; C4-C5-C6-N7 65°; hydrogen bond N11-H···N7 2.07 Å	6.65
5	H25-O1-C2-C3 -167°; O1-C2-C3-C4 -167°; C2-C3-C4-C5 78°; C3-C4-C5-C6 -177°; C4-C5-C6-N7 -98°; hydrogen bond N11-H···N10 2.13 Å	8.13

OCC[C@H](Cl)N(CO)c1nnon1

conformer	shape	energy above the lowest (kJ/mol)
1	H14-O1-C2-C3 171°; O1-C2-C3-C4 -58°; C2-C3-C4-Cl5 -64°; C3-C4-N6-C7 50°; C4-N6-C7-O8 -101°	0.00
2	H14-O1-C2-C3 74°; O1-C2-C3-C4 57°; C2-C3-C4-Cl5 -172°; C3-C4-N6-C7 53°; C4-N6-C7-O8 -103°	1.08
3	H14-O1-C2-C3 -64°; O1-C2-C3-C4 -68°; C2-C3-C4-Cl5 -174°; C3-C4-N6-C7 -116°; C4-N6-C7-O8 63°; hydrogen bond O8-H···O1 2.07 Å	1.84
4	H14-O1-C2-C3 176°; O1-C2-C3-C4 55°; C2-C3-C4-Cl5 179°; C3-C4-N6-C7 -142°; C4-N6-C7-O8 -81°	2.18